**Geometry and vibrations, calculated (isolated molecules, Å, at the energy minimum)**

CO[C@H]1c2cccc(C(N)=O)c2NC[C@H]1C(=O)Cn1cncn1, C15H17N5O3:

Frequencies (harmonic, cm-1): 19, 23, 45, 51, 63, 74, 78, 106, 120, 144, 155, 184, 206, 228, 243, 268, 286, 329, 349, 352, 385, 394, 405, 433, 472, 490, 513, 554, 556, 581, 592, 615, 642, 661, 676, 687, 690, 718, 759, 764, 786, 825, 843, 869, 884, 906, 908, 932, 947, 963, 969, 976, 1012, 1038, 1073, 1087, 1103, 1115, 1137, 1146, 1165, 1168, 1177, 1186, 1196, 1211, 1223, 1234, 1257, 1274, 1304, 1308, 1313, 1333, 1339, 1345, 1359, 1365, 1380, 1394, 1403, 1430, 1460, 1466, 1476, 1482, 1498, 1504, 1514, 1522, 1553, 1565, 1620, 1640, 1655, 1724, 1777, 2998, 3027, 3032, 3045, 3074, 3088, 3115, 3142, 3152, 3168, 3188, 3213, 3261, 3274, 3533, 3600, 3732
Zero-point energy: 842.7 kJ/mol
Entropy at 298.15 K (vibrations below 60 cm^-1 counted as 60): 620.8 J/(mol K)
Rotational constants (GHz): 0.430, 0.160, 0.156

40
C15H17N5O3
C -0.35 1.55 -2.66
H -2.24 2.35 -5.27
O 1.92 -1.21 0.16
H -1.58 3.38 -4.07
C -0.16 -2.50 1.34
H -1.50 -2.46 -1.04
H 3.27 -0.06 1.25
C 3.16 -0.54 0.27
N -0.69 -1.25 3.41
N -1.56 2.49 -4.54
C -0.63 -1.81 -1.00
H -1.54 1.62 4.30
C 1.08 2.99 -1.31
H 3.27 0.22 -0.51
N -0.36 0.06 3.53
C 1.19 1.96 -0.38
H -1.27 -0.78 0.78
C -0.40 -1.33 0.42
H 3.93 -1.29 0.14
N -2.47 -0.31 4.28
O -0.25 -3.65 0.98
H 0.24 -2.40 -1.31
H 0.91 0.08 1.42
C -1.20 1.36 -3.86
H 0.26 3.54 -3.20
C 0.79 -0.37 0.44
C -1.94 -1.45 3.86
N -0.86 -0.68 -1.87
H 0.18 -3.14 3.35
H 1.58 3.93 -1.16
H -1.26 -0.83 -2.79
H 1.77 2.12 0.53
C 0.21 -2.20 2.80
C -1.46 0.57 4.06
C 0.32 2.76 -2.45
H 1.21 -1.78 2.84
C 0.60 0.73 -0.57
O -1.55 0.26 -4.27
C -0.20 0.50 -1.72
H -2.41 -2.41 3.86

CO[C@H]1c2cccc(C(N)=O)c2NC[C@@H]1C(=O)Cn1cncn1, C15H17N5O3:

Frequencies (harmonic, cm-1): 14, 32, 39, 50, 64, 65, 82, 114, 128, 144, 153, 187, 203, 222, 242, 272, 304, 311, 336, 352, 369, 387, 421, 432, 455, 476, 514, 554, 557, 562, 600, 613, 635, 650, 666, 690, 695, 727, 768, 786, 813, 829, 844, 869, 886, 907, 908, 945, 951, 961, 969, 986, 1007, 1032, 1078, 1094, 1106, 1116, 1126, 1144, 1156, 1168, 1177, 1193, 1212, 1222, 1227, 1235, 1240, 1273, 1299, 1307, 1312, 1322, 1342, 1352, 1366, 1368, 1388, 1392, 1400, 1418, 1457, 1466, 1480, 1482, 1503, 1514, 1518, 1531, 1552, 1554, 1620, 1641, 1648, 1726, 1770, 3010, 3026, 3045, 3082, 3087, 3096, 3100, 3140, 3151, 3182, 3189, 3212, 3261, 3273, 3529, 3602, 3734
Zero-point energy: 843.3 kJ/mol
Entropy at 298.15 K (vibrations below 60 cm^-1 counted as 60): 621.0 J/(mol K)
Rotational constants (GHz): 0.439, 0.163, 0.144

40
C15H17N5O3
C -0.00 -1.82 -0.38
H 3.70 -2.91 2.39
H -3.06 2.07 -3.42
C -0.19 1.87 1.91
C -1.15 -0.17 1.07
C 1.50 -1.24 3.06
O -0.59 -0.83 -4.18
H -0.30 2.51 2.77
N -1.34 1.13 -4.99
C -2.65 1.63 -2.53
C -3.15 2.02 -1.30
C -1.67 0.64 -2.64
C -2.64 1.43 -0.15
H -1.49 2.10 -4.79
H -3.92 2.77 -1.23
N 3.10 0.23 1.94
H 0.97 -0.22 0.66
C 0.17 -0.93 0.84
C 3.74 -1.87 2.11
C 4.28 0.00 1.38
H -2.99 1.73 0.83
H -1.88 -0.90 1.43
H -0.48 2.42 1.01
C -1.15 0.24 -3.97
H 0.86 1.57 1.82
C -1.66 0.44 -0.21
N -0.23 -0.98 -1.53
C 0.45 -1.75 2.08
N 4.72 -1.28 1.46
H -0.12 -1.37 -2.46
H -0.82 -2.52 -0.21
O -1.05 0.76 2.14
H -0.88 0.90 -5.85
O -0.16 -2.77 2.33
N 2.77 -1.00 2.41
C -1.18 0.01 -1.47
H 1.16 -0.30 3.49
H 0.90 -2.40 -0.56
H 1.63 -1.98 3.84
H 4.83 0.79 0.91

CO[C@H]1c2cccnc2[C@H]1F, C8H8FNO:

Frequencies (harmonic, cm-1): 71, 116, 132, 164, 232, 254, 324, 361, 419, 435, 547, 610, 644, 740, 779, 790, 804, 853, 943, 970, 1003, 1035, 1042, 1103, 1128, 1158, 1179, 1184, 1201, 1230, 1240, 1256, 1299, 1336, 1371, 1389, 1445, 1482, 1501, 1504, 1518, 1631, 1643, 3001, 3011, 3086, 3090, 3154, 3178, 3197, 3211
Zero-point energy: 388.7 kJ/mol
Entropy at 298.15 K (vibrations below 60 cm^-1 counted as 60): 396.6 J/(mol K)
Rotational constants (GHz): 2.376, 0.841, 0.658

19
C8H8FNO
H -1.91 1.71 -2.50
C -0.39 0.37 -0.87
H 3.17 0.24 2.39
C 1.73 0.75 0.88
H -0.66 -1.83 -1.44
H -3.04 2.20 -1.22
O -1.35 1.32 -0.54
F -2.06 -1.30 -0.11
N 0.88 -1.99 1.28
C 1.90 -1.43 1.95
C -2.35 1.43 -1.54
H -0.01 0.54 -1.88
C -0.79 -1.15 -0.60
C 2.34 -0.10 1.79
H 2.06 1.77 0.74
C 0.66 0.18 0.20
H -2.89 0.49 -1.65
H 2.40 -2.07 2.66
C 0.31 -1.13 0.44

CO[C@H]1c2ccncc2[C@H](N(C)C)[C@H](C(=O)O)[C@@]1(O)C(=O)O, C14H18N2O6:

Frequencies (harmonic, cm-1): 50, 62, 69, 87, 91, 100, 116, 123, 131, 150, 158, 181, 216, 241, 248, 272, 282, 295, 305, 321, 328, 348, 363, 380, 394, 412, 442, 464, 470, 488, 520, 547, 572, 610, 622, 659, 666, 671, 697, 731, 755, 803, 833, 857, 877, 910, 912, 937, 958, 1001, 1014, 1020, 1046, 1068, 1068, 1090, 1108, 1124, 1150, 1160, 1177, 1183, 1192, 1194, 1201, 1208, 1232, 1238, 1261, 1270, 1286, 1291, 1314, 1325, 1336, 1358, 1368, 1379, 1386, 1408, 1419, 1442, 1450, 1475, 1485, 1497, 1500, 1501, 1515, 1518, 1524, 1525, 1615, 1648, 1793, 1830, 2943, 2954, 2962, 3024, 3034, 3050, 3091, 3096, 3110, 3139, 3145, 3149, 3154, 3175, 3224, 3761, 3771, 3773
Zero-point energy: 846.2 kJ/mol
Entropy at 298.15 K (vibrations below 60 cm^-1 counted as 60): 614.5 J/(mol K)
Rotational constants (GHz): 0.358, 0.313, 0.230

40
C14H18N2O6
C 1.46 -0.51 -0.58
C -1.32 -2.85 0.09
O -1.66 0.61 3.15
H 3.14 -0.24 -1.88
H -0.36 -3.15 -0.31
H 2.16 3.35 0.55
C 3.50 -1.73 -0.37
H 0.57 0.87 1.72
C -0.37 -0.88 1.07
H -0.25 2.50 -2.87
C 0.54 2.67 -0.07
O 0.16 3.73 -0.49
H 4.51 -1.96 -0.70
O 1.26 1.24 -2.16
C 2.74 -0.78 -1.03
C 1.00 -1.22 0.53
N -1.41 -1.40 0.18
H -0.08 0.95 -3.72
H 1.16 2.22 -3.92
C -1.41 1.31 2.03
H 1.51 -2.70 2.00
H -0.47 -1.29 2.09
C 0.53 0.47 -1.24
C -0.35 0.66 1.17
O -1.92 2.38 1.81
H -3.47 -1.48 -0.07
H -1.85 2.38 -0.34
H -2.29 1.14 3.66
N 3.08 -2.41 0.70
C 0.46 1.76 -3.22
H -2.89 0.05 0.54
C -0.23 1.35 -0.21
O 1.71 2.49 0.57
H -2.10 -3.21 -0.58
H -0.26 -0.10 -1.74
C 1.84 -2.14 1.13
O -1.48 1.62 -0.80
H -2.97 -1.36 1.63
H -1.46 -3.33 1.07
C -2.75 -1.02 0.61

CO[C@H]1c2ccncc2[C@H](N(C)C)[C@@H](C(=O)O)[C@]1(O)C(=O)O, C14H18N2O6:

Frequencies (harmonic, cm-1): 29, 52, 55, 68, 86, 89, 107, 115, 126, 142, 160, 171, 215, 236, 239, 254, 257, 265, 281, 286, 328, 343, 354, 365, 381, 418, 438, 486, 519, 525, 540, 543, 612, 622, 634, 659, 691, 714, 743, 752, 759, 819, 841, 849, 874, 881, 897, 927, 965, 1000, 1001, 1016, 1070, 1075, 1082, 1093, 1100, 1130, 1131, 1175, 1185, 1190, 1192, 1207, 1210, 1222, 1226, 1230, 1248, 1262, 1281, 1304, 1322, 1331, 1354, 1358, 1376, 1389, 1397, 1405, 1414, 1439, 1448, 1474, 1486, 1488, 1503, 1503, 1519, 1523, 1525, 1539, 1614, 1639, 1811, 1838, 2977, 2985, 3025, 3059, 3062, 3071, 3074, 3088, 3102, 3115, 3122, 3155, 3177, 3192, 3205, 3662, 3727, 3755
Zero-point energy: 846.9 kJ/mol
Entropy at 298.15 K (vibrations below 60 cm^-1 counted as 60): 624.4 J/(mol K)
Rotational constants (GHz): 0.356, 0.323, 0.195

40
C14H18N2O6
O -0.97 0.81 -2.73
H 1.59 -0.29 0.08
H 0.55 0.72 -4.15
H -1.82 -0.88 -1.86
C -0.31 1.33 -3.89
H -1.31 3.15 -1.70
C 1.63 0.36 2.65
H -1.37 1.48 2.86
N -1.87 3.03 1.61
C 0.34 -1.57 3.31
C -1.84 3.48 0.35
H -0.63 -2.05 3.20
H 0.01 2.36 -3.72
H 1.57 1.32 2.14
H 0.56 -4.05 0.62
C -0.76 1.02 0.86
H 2.45 -0.22 2.23
C -1.34 1.83 1.84
H -0.45 -2.78 -2.23
C -0.13 0.72 -1.58
C 0.68 -0.89 0.13
H -1.10 -1.03 1.30
H 0.87 1.10 -1.81
H -2.28 4.45 0.18
C 0.85 -1.45 -2.31
H 0.50 -1.35 4.36
C -0.24 -0.35 1.25
O 0.39 -2.64 -2.71
O 0.15 -3.20 0.43
C 1.16 -2.30 0.42
O 1.86 -0.97 -2.74
H 1.86 0.56 3.70
N 0.34 -0.31 2.58
H 1.12 -2.27 2.99
O 2.31 -2.60 0.62
O -1.29 -1.35 -1.20
H -1.05 1.30 -4.69
C -1.29 2.76 -0.70
C -0.01 -0.76 -1.24
C -0.74 1.50 -0.44

CO[C@H]1c2cncnc2[C@H](B(O)O)[C@H](CO)S[C@]1(SC)C(C)=O, C13H19BN2O5S2:

Frequencies (harmonic, cm-1): 43, 54, 61, 73, 82, 85, 95, 98, 106, 115, 125, 146, 157, 167, 180, 183, 197, 218, 229, 244, 252, 267, 281, 291, 310, 318, 330, 352, 380, 401, 440, 451, 465, 510, 529, 540, 561, 586, 592, 650, 658, 674, 693, 742, 746, 760, 796, 806, 836, 848, 912, 930, 938, 964, 979, 991, 992, 1006, 1018, 1025, 1039, 1040, 1085, 1100, 1115, 1132, 1138, 1150, 1174, 1186, 1188, 1193, 1204, 1216, 1230, 1253, 1278, 1287, 1307, 1324, 1331, 1346, 1351, 1382, 1392, 1400, 1428, 1447, 1466, 1467, 1470, 1477, 1482, 1486, 1500, 1501, 1517, 1519, 1595, 1618, 1783, 3009, 3010, 3014, 3022, 3032, 3051, 3052, 3072, 3078, 3129, 3139, 3152, 3164, 3174, 3190, 3194, 3709, 3861, 3875
Zero-point energy: 861.3 kJ/mol
Entropy at 298.15 K (vibrations below 60 cm^-1 counted as 60): 686.5 J/(mol K)
Rotational constants (GHz): 0.267, 0.246, 0.196

42
C13H19BN2O5S2
H 0.23 -3.85 -0.12
C -0.29 1.28 -1.03
H -3.77 -2.09 0.92
H 2.31 -0.42 4.35
H -2.63 -1.55 2.19
H -0.30 -3.96 -1.81
H 0.82 -0.54 -1.13
H -0.41 5.01 -0.78
H 0.03 -0.13 3.95
O 3.01 0.90 -0.88
H -0.30 -0.85 -4.40
C -0.23 -0.23 -1.20
C -1.01 -1.02 -0.11
H 3.02 -0.47 1.94
C 1.27 1.26 0.99
C 0.80 0.35 3.35
C -1.25 -2.44 -0.69
O -2.36 -2.87 -0.84
O 3.37 -0.28 1.06
C -0.39 3.93 -0.85
C -1.08 2.05 -1.87
C 0.35 0.41 1.91
N 0.39 3.30 0.03
H 0.96 1.37 3.71
H 0.42 0.60 -3.66
H 2.47 1.56 -1.32
N -1.15 3.38 -1.79
B 2.59 0.58 0.37
H 1.10 -1.00 -3.31
C 0.43 1.96 -0.04
C 0.17 -0.46 -3.51
C -0.03 -3.27 -1.01
O 2.02 -0.40 3.44
S -2.54 -0.13 0.25
H -0.64 0.88 1.93
O -0.75 -0.63 -2.44
S 0.06 -1.30 1.35
H -1.69 1.57 -2.63
H -4.13 -0.64 1.89
H 0.83 -2.68 -1.28
C -3.34 -1.24 1.43
H 1.65 2.08 1.62